**Acidities (computed, isolated molecules, 298.15 K, ±1.8 kJ/mol)**

**CCCC=CCC(C)=O**

ion formed: atom | deprotonation enthalpy (kJ/mol)
CCCC=C[CH-]C(C)=O: C | 1481.2
[CH2-]C(=O)CC=CCCC: C | 1530.0

**CCCC=CCN**

CCCC=CC[NH-]: N | 1650.5

**CCCC=CN**

CCCC=C[NH-]: N | 1562.5

**CCCC=CN[N+](=O)[O-]**

CCCC=C[N-][N+](=O)[O-]: N | 1392.3

**CN(C)C=CCS**

CN(C)C=CC[S-]: S | 1486.4